Reaction enthalpies from bond strengths, calculated (isolated molecules, 298.15 K, bond dissociation enthalpies in kJ/mol, machine-learned potential, ±3 kJ/mol)

O=C(NC[N+](=O)[O-])OCCc1ccccc1 + hydrogen bromide (Br) → BrCCc1ccccc1 + O=C(O)NC[N+](=O)[O-]; broken C-O in O=C(NC[N+](=O)[O-])OCCc1ccccc1 392.1, Br-H in hydrogen bromide (Br) 364.7; formed C-Br in BrCCc1ccccc1 300.5, O-H in O=C(O)NC[N+](=O)[O-] 470.5; ΔH 756.8 - 771.0 = -14.2 kJ/mol